Computed positions (Å), displacements from the relaxed shape (Å), forces (eV/Å, ±0.009) and work on the way back, half of force times distance (eV), distorted molecules. Atoms in the order of the SMILES, hydrogens last

**OC[C@@H](O)Cc1ccncc1**

| atom | x (Å) | y (Å) | z (Å) | dx (Å) | dy (Å) | dz (Å) | Fx (eV/Å) | Fy (eV/Å) | Fz (eV/Å) | work (eV) |
| --- | --- | --- | --- | --- | --- | --- | --- | --- | --- | --- |
| O1 | 0.544 | -3.820 | 0.711 | -0.013 | -0.045 | -0.048 | -1.287 | 0.428 | 1.657 | 0.041 |
| C2 | -0.438 | -2.772 | 0.761 | 0.003 | 0.006 | 0.003 | -1.340 | -2.043 | -0.297 | 0.009 |
| C3 | 0.124 | -1.468 | 0.414 | 0.001 | -0.039 | 0.042 | 2.032 | 1.688 | -1.606 | 0.066 |
| O4 | 0.674 | -1.589 | -0.970 | 0.020 | 0.018 | -0.034 | -0.517 | -1.234 | 1.759 | 0.046 |
| C5 | -0.896 | -0.387 | 0.353 | 0.050 | -0.047 | -0.047 | -1.384 | 2.541 | 0.655 | 0.110 |
| C6 | -0.374 | 1.053 | -0.021 | 0.006 | 0.066 | -0.010 | -0.600 | -3.260 | -0.088 | 0.109 |
| C7 | -0.445 | 1.459 | -1.320 | 0.018 | 0.015 | 0.003 | 0.395 | 1.211 | -1.176 | -0.011 |
| C8 | 0.152 | 2.671 | -1.676 | 0.017 | 0.017 | -0.013 | 0.819 | 1.714 | -0.303 | -0.023 |
| N9 | 0.848 | 3.514 | -0.794 | 0.050 | 0.090 | 0.005 | -1.133 | -2.602 | -0.762 | 0.147 |
| C10 | 0.934 | 2.986 | 0.469 | 0.059 | 0.004 | 0.009 | -0.288 | 2.637 | -1.871 | 0.012 |
| C11 | 0.296 | 1.850 | 0.845 | -0.018 | 0.061 | -0.050 | 0.973 | -0.911 | 3.945 | 0.135 |
| H12 | 1.032 | -3.732 | -0.085 | 0.021 | -0.029 | 0.001 | 0.492 | 0.349 | -1.176 | 0.000 |
| H13 | -1.309 | -3.029 | 0.076 | -0.060 | 0.001 | 0.013 | 1.013 | 0.355 | 0.495 | 0.027 |
| H14 | -0.901 | -2.725 | 1.772 | -0.050 | 0.011 | 0.006 | 0.684 | -0.222 | -0.478 | 0.020 |
| H15 | 0.918 | -1.173 | 1.180 | -0.012 | -0.001 | 0.113 | -0.632 | -0.461 | -1.176 | 0.062 |
| H16 | 1.101 | -0.779 | -1.197 | -0.026 | 0.031 | -0.008 | 0.394 | 0.797 | -0.056 | -0.007 |
| H17 | -1.296 | -0.270 | 1.368 | 0.057 | 0.003 | -0.043 | -0.230 | -0.122 | -0.065 | 0.005 |
| H18 | -1.755 | -0.589 | -0.325 | -0.001 | 0.039 | -0.051 | 0.734 | -0.267 | 0.390 | 0.016 |
| H19 | -0.925 | 0.876 | -2.085 | 0.065 | 0.006 | -0.012 | -0.145 | -0.169 | -0.084 | 0.005 |
| H20 | 0.075 | 3.001 | -2.766 | -0.002 | -0.022 | -0.087 | 0.242 | -0.230 | 1.745 | 0.074 |
| H21 | 1.407 | 3.668 | 1.168 | -0.005 | 0.052 | 0.015 | 0.149 | -0.432 | 0.092 | 0.011 |
| H22 | 0.429 | 1.557 | 1.941 | 0.014 | 0.066 | 0.010 | -0.368 | 0.233 | -1.601 | 0.003 |

Sum of the work: 0.855 eV. Energy above the relaxed shape: 0.877 eV

**CC#C[C@@H]1C[C@@H]1/C=C\[S@@](C)=O**

| atom | x (Å) | y (Å) | z (Å) | dx (Å) | dy (Å) | dz (Å) | Fx (eV/Å) | Fy (eV/Å) | Fz (eV/Å) | work (eV) |
| --- | --- | --- | --- | --- | --- | --- | --- | --- | --- | --- |
| C1 | 3.114 | 0.785 | -2.735 | 0.014 | -0.075 | -0.188 | -4.048 | 13.617 | 22.838 | 2.686 |
| C2 | 1.769 | 0.588 | -2.376 | 0.087 | -0.095 | -0.124 | -12.916 | -0.392 | 3.019 | 0.730 |
| C3 | 0.395 | 0.561 | -1.983 | -0.112 | 0.029 | 0.034 | 12.215 | -0.210 | -3.449 | 0.746 |
| C4 | -0.973 | 0.261 | -1.700 | -0.083 | -0.081 | 0.028 | 3.300 | -2.086 | -8.910 | 0.177 |
| C5 | -1.688 | 1.477 | -1.351 | 0.035 | -0.020 | -0.106 | -5.783 | 1.294 | -2.886 | -0.039 |
| C6 | -1.485 | 0.420 | -0.511 | -0.102 | 0.030 | -0.228 | -1.773 | -2.954 | 15.374 | 1.707 |
| C7 | -0.461 | 0.724 | 0.655 | -0.047 | 0.066 | -0.133 | -1.163 | -4.631 | 4.712 | 0.439 |
| C8 | -0.274 | -0.057 | 2.001 | 0.096 | -0.117 | 0.020 | -0.436 | 4.674 | -5.524 | 0.350 |
| S9 | -1.476 | -1.097 | 2.604 | 0.055 | 0.072 | 0.094 | -1.167 | -1.259 | 2.207 | -0.026 |
| C10 | -0.245 | -2.553 | 2.701 | 0.087 | -0.049 | 0.081 | -2.646 | 0.648 | -0.549 | 0.153 |
| O11 | -1.951 | -0.685 | 4.032 | -0.041 | 0.148 | 0.129 | 1.476 | -0.730 | -2.742 | 0.261 |
| H12 | 3.490 | 1.956 | -2.810 | 0.162 | 0.050 | -0.063 | -1.275 | -2.693 | 0.215 | 0.177 |
| H13 | 3.708 | 0.400 | -1.711 | -0.007 | -0.132 | -0.001 | -0.949 | 0.832 | -2.825 | 0.050 |
| H14 | 3.381 | 0.418 | -3.389 | -0.001 | 0.139 | 0.033 | 8.080 | -11.710 | -20.084 | 1.149 |
| H15 | -1.425 | -0.490 | -2.366 | -0.032 | -0.108 | -0.014 | 0.157 | 0.613 | 0.082 | 0.036 |
| H16 | -2.727 | 1.622 | -1.646 | 0.014 | 0.058 | -0.053 | 0.195 | -0.411 | -0.449 | -0.001 |
| H17 | -1.319 | 2.385 | -1.195 | -0.107 | -0.053 | -0.085 | 2.468 | 3.183 | 0.494 | 0.237 |
| H18 | -2.322 | -0.247 | 0.017 | -0.149 | 0.061 | 0.065 | 1.604 | 1.397 | -1.857 | 0.137 |
| H19 | 0.233 | 1.503 | 0.580 | -0.103 | 0.092 | 0.010 | 1.010 | 0.983 | -0.588 | 0.010 |
| H20 | 0.495 | 0.316 | 2.672 | 0.138 | -0.014 | -0.067 | -0.087 | -0.028 | -0.055 | 0.004 |
| H21 | 0.567 | -2.154 | 3.266 | 0.112 | 0.052 | -0.045 | 0.311 | -0.514 | 1.149 | 0.022 |
| H22 | -0.938 | -3.399 | 3.002 | -0.078 | -0.026 | -0.002 | 1.673 | 0.806 | 0.045 | 0.076 |
| H23 | 0.116 | -2.609 | 1.679 | 0.046 | 0.098 | 0.050 | -0.245 | -0.433 | -0.216 | 0.032 |

Sum of the work: 9.113 eV. Energy above the relaxed shape: 8.651 eV

**CC(=O)O/C=C/CCCl**

| atom | x (Å) | y (Å) | z (Å) | dx (Å) | dy (Å) | dz (Å) | Fx (eV/Å) | Fy (eV/Å) | Fz (eV/Å) | work (eV) |
| --- | --- | --- | --- | --- | --- | --- | --- | --- | --- | --- |
| C1 | 2.206 | 1.496 | 2.642 | 0.000 | 0.000 | 0.000 | 0.042 | 0.055 | 0.075 | 0.000 |
| C2 | 0.851 | 1.190 | 2.089 | 0.000 | 0.000 | 0.000 | 0.425 | -0.117 | -0.115 | 0.000 |
| O3 | -0.193 | 1.624 | 2.491 | 0.000 | 0.000 | 0.000 | -0.096 | 0.040 | 0.054 | 0.000 |
| O4 | 0.958 | 0.330 | 1.039 | 0.000 | 0.000 | 0.000 | -1.981 | 0.330 | 0.284 | 0.000 |
| C5 | -0.326 | -0.012 | 0.479 | -0.108 | 0.044 | 0.055 | 8.745 | -4.749 | -6.051 | 0.743 |
| C6 | -0.171 | -0.836 | -0.650 | 0.000 | 0.000 | 0.000 | -1.647 | 2.037 | 2.720 | 0.000 |
| C7 | -1.412 | -1.287 | -1.353 | 0.000 | 0.000 | 0.000 | 0.027 | -0.104 | -0.174 | 0.000 |
| C8 | -1.508 | -0.780 | -2.781 | 0.000 | 0.000 | 0.000 | -0.044 | -0.005 | -0.013 | 0.000 |
| Cl9 | -0.192 | -1.441 | -3.798 | 0.000 | 0.000 | 0.000 | 0.010 | -0.003 | 0.009 | 0.000 |
| H10 | 2.839 | 1.904 | 1.857 | 0.000 | 0.000 | 0.000 | -0.003 | 0.000 | 0.002 | 0.000 |
| H11 | 2.111 | 2.206 | 3.456 | 0.000 | 0.000 | 0.000 | 0.016 | -0.005 | -0.003 | 0.000 |
| H12 | 2.671 | 0.578 | 2.997 | 0.000 | 0.000 | 0.000 | -0.004 | 0.003 | -0.002 | 0.000 |
| H13 | -1.119 | 0.314 | 0.887 | 0.000 | 0.000 | 0.000 | -5.528 | 2.350 | 2.962 | 0.000 |
| H14 | 0.787 | -1.150 | -1.042 | 0.000 | 0.000 | 0.000 | 0.046 | 0.215 | 0.292 | 0.000 |
| H15 | -1.463 | -2.377 | -1.368 | 0.000 | 0.000 | 0.000 | -0.024 | -0.034 | -0.016 | 0.000 |
| H16 | -2.292 | -0.926 | -0.815 | 0.000 | 0.000 | 0.000 | 0.007 | -0.014 | -0.017 | 0.000 |
| H17 | -2.438 | -1.089 | -3.248 | 0.000 | 0.000 | 0.000 | 0.005 | 0.003 | -0.005 | 0.000 |
| H18 | -1.419 | 0.302 | -2.824 | 0.000 | 0.000 | 0.000 | 0.005 | -0.003 | -0.001 | 0.000 |

Sum of the work: 0.743 eV. Energy above the relaxed shape: 0.706 eV

**CN(C)[C@@H]1CC[C@@H](C(F)(F)F)C1=O**

| atom | x (Å) | y (Å) | z (Å) | dx (Å) | dy (Å) | dz (Å) | Fx (eV/Å) | Fy (eV/Å) | Fz (eV/Å) | work (eV) |
| --- | --- | --- | --- | --- | --- | --- | --- | --- | --- | --- |
| C1 | -2.357 | -1.650 | 0.347 | 0.000 | 0.000 | 0.000 | -0.021 | -0.033 | -0.003 | 0.000 |
| N2 | -1.911 | -0.330 | -0.078 | 0.000 | 0.000 | 0.000 | 0.027 | 0.010 | -0.009 | 0.000 |
| C3 | -2.003 | -0.196 | -1.524 | 0.000 | 0.000 | 0.000 | 0.016 | -0.003 | -0.001 | 0.000 |
| C4 | -0.619 | 0.026 | 0.465 | 0.000 | 0.000 | 0.000 | 0.001 | 0.011 | 0.019 | 0.000 |
| C5 | -0.299 | 1.521 | 0.493 | 0.000 | 0.000 | 0.000 | 0.004 | -0.012 | -0.036 | 0.000 |
| C6 | 1.212 | 1.566 | 0.728 | 0.000 | 0.000 | 0.000 | 0.020 | 0.029 | 0.080 | 0.000 |
| C7 | 1.752 | 0.450 | -0.170 | 0.000 | 0.000 | 0.000 | -0.098 | -0.292 | 0.698 | 0.000 |
| C8 | 3.060 | -0.133 | 0.288 | 0.000 | 0.000 | 0.000 | 0.496 | -1.101 | 1.810 | 0.000 |
| F9 | 3.554 | -1.016 | -0.574 | 0.000 | 0.000 | 0.000 | -0.348 | 0.220 | 1.111 | 0.000 |
| F10 | 3.982 | 0.828 | 0.449 | 0.000 | 0.000 | 0.000 | -0.599 | -0.895 | 0.486 | 0.000 |
| F11 | 2.907 | -0.874 | 1.709 | -0.025 | -0.123 | 0.237 | 0.417 | 2.179 | -4.131 | 0.629 |
| C12 | 0.614 | -0.583 | -0.215 | 0.000 | 0.000 | 0.000 | -0.096 | -0.223 | -0.024 | 0.000 |
| O13 | 0.675 | -1.665 | -0.740 | 0.000 | 0.000 | 0.000 | 0.028 | 0.156 | 0.032 | 0.000 |
| H14 | -2.322 | -1.712 | 1.434 | 0.000 | 0.000 | 0.000 | 0.000 | 0.001 | -0.004 | 0.000 |
| H15 | -3.391 | -1.788 | 0.032 | 0.000 | 0.000 | 0.000 | 0.017 | 0.007 | 0.003 | 0.000 |
| H16 | -1.753 | -2.463 | -0.072 | 0.000 | 0.000 | 0.000 | -0.003 | 0.015 | 0.011 | 0.000 |
| H17 | -1.398 | -0.937 | -2.062 | 0.000 | 0.000 | 0.000 | -0.011 | 0.003 | 0.003 | 0.000 |
| H18 | -1.691 | 0.800 | -1.831 | 0.000 | 0.000 | 0.000 | -0.004 | 0.005 | -0.001 | 0.000 |
| H19 | -3.043 | -0.322 | -1.818 | 0.000 | 0.000 | 0.000 | -0.004 | -0.002 | -0.003 | 0.000 |
| H20 | -0.582 | -0.336 | 1.499 | 0.000 | 0.000 | 0.000 | 0.013 | -0.006 | -0.002 | 0.000 |
| H21 | -0.542 | 1.976 | -0.469 | 0.000 | 0.000 | 0.000 | -0.011 | 0.001 | -0.007 | 0.000 |
| H22 | -0.866 | 2.040 | 1.260 | 0.000 | 0.000 | 0.000 | 0.002 | 0.010 | 0.013 | 0.000 |
| H23 | 1.657 | 2.531 | 0.502 | 0.000 | 0.000 | 0.000 | -0.009 | 0.008 | -0.016 | 0.000 |
| H24 | 1.433 | 1.332 | 1.771 | 0.000 | 0.000 | 0.000 | 0.012 | -0.024 | -0.039 | 0.000 |
| H25 | 1.902 | 0.809 | -1.191 | 0.000 | 0.000 | 0.000 | 0.149 | -0.062 | 0.012 | 0.000 |

Sum of the work: 0.629 eV. Energy above the relaxed shape: 0.821 eV

**O=C(O)C(F)C(=O)O**

| atom | x (Å) | y (Å) | z (Å) | dx (Å) | dy (Å) | dz (Å) | Fx (eV/Å) | Fy (eV/Å) | Fz (eV/Å) | work (eV) |
| --- | --- | --- | --- | --- | --- | --- | --- | --- | --- | --- |
| O1 | 0.542 | 2.098 | 1.307 | -0.008 | -0.022 | 0.000 | -0.137 | 0.603 | 0.504 | 0.006 |
| C2 | 0.576 | 1.358 | 0.382 | 0.017 | 0.006 | -0.015 | -0.920 | -0.804 | 0.824 | 0.016 |
| O3 | 1.556 | 1.305 | -0.470 | 0.008 | 0.027 | 0.027 | 0.816 | -1.435 | -2.041 | 0.044 |
| C4 | -0.607 | 0.374 | 0.119 | 0.029 | -0.043 | -0.005 | -1.419 | 2.138 | 0.629 | 0.068 |
| F5 | -1.484 | 0.410 | 1.205 | -0.002 | -0.019 | 0.026 | 0.980 | -0.227 | -1.032 | 0.012 |
| C6 | -0.184 | -0.982 | -0.244 | 0.013 | 0.007 | -0.010 | 0.850 | -1.698 | -0.543 | -0.002 |
| O7 | 0.643 | -1.189 | -1.120 | 0.029 | 0.004 | -0.012 | -0.587 | 0.346 | 0.523 | 0.011 |
| O8 | -0.759 | -1.942 | 0.469 | 0.031 | -0.009 | -0.006 | -0.628 | 1.601 | 0.456 | 0.018 |
| H9 | 1.455 | 0.485 | -1.059 | 0.028 | -0.003 | -0.005 | 0.127 | 1.249 | 0.921 | 0.002 |
| H10 | -1.146 | 0.836 | -0.741 | 0.007 | 0.025 | 0.015 | 0.276 | -0.519 | 0.359 | 0.003 |
| H11 | -0.465 | -2.781 | 0.170 | -0.022 | 0.000 | 0.005 | 0.642 | -1.253 | -0.598 | 0.009 |

Sum of the work: 0.187 eV. Energy above the relaxed shape: 0.189 eV

**N#CCCOC(=S)COC(F)(F)F**

| atom | x (Å) | y (Å) | z (Å) | dx (Å) | dy (Å) | dz (Å) | Fx (eV/Å) | Fy (eV/Å) | Fz (eV/Å) | work (eV) |
| --- | --- | --- | --- | --- | --- | --- | --- | --- | --- | --- |
| N1 | -3.904 | -0.390 | 0.447 | -0.004 | 0.053 | -0.055 | 6.058 | -4.808 | -0.037 | 0.139 |
| C2 | -2.927 | -1.167 | 0.381 | 0.048 | -0.056 | 0.066 | -8.451 | 6.362 | -0.199 | 0.388 |
| C3 | -1.870 | -1.983 | -0.008 | -0.065 | -0.036 | -0.057 | 3.831 | -1.585 | 2.378 | 0.164 |
| C4 | -0.870 | -1.339 | -0.958 | 0.006 | -0.027 | 0.008 | -1.617 | 0.905 | -1.960 | 0.025 |
| O5 | -0.351 | -0.131 | -0.376 | 0.010 | -0.004 | -0.021 | -1.163 | -0.846 | 1.087 | 0.016 |
| C6 | 0.441 | 0.659 | -1.047 | -0.031 | 0.039 | 0.018 | 0.332 | -1.123 | -0.805 | 0.034 |
| S7 | 0.929 | 0.384 | -2.553 | -0.017 | 0.019 | 0.045 | 0.310 | 0.020 | -1.054 | 0.026 |
| C8 | 0.887 | 1.839 | -0.293 | -0.012 | -0.004 | -0.010 | -0.729 | 1.059 | 1.192 | 0.004 |
| O9 | 0.963 | 1.639 | 1.127 | 0.021 | 0.007 | 0.000 | -0.002 | -0.236 | -1.104 | 0.001 |
| C10 | 2.112 | 1.064 | 1.540 | 0.035 | -0.015 | -0.040 | -2.459 | 1.102 | 2.882 | 0.109 |
| F11 | 2.352 | -0.093 | 1.008 | -0.005 | -0.011 | 0.034 | 0.564 | -0.898 | -0.662 | 0.008 |
| F12 | 3.111 | 1.871 | 1.437 | -0.026 | 0.001 | 0.044 | 1.922 | 0.657 | -1.030 | 0.047 |
| F13 | 1.916 | 0.928 | 2.870 | -0.026 | 0.071 | -0.001 | 0.223 | -0.762 | -0.216 | 0.030 |
| H14 | -2.168 | -2.984 | -0.383 | -0.024 | -0.075 | -0.050 | 0.094 | 0.712 | 0.310 | 0.036 |
| H15 | -1.279 | -2.101 | 1.019 | -0.006 | 0.022 | 0.036 | -0.932 | -0.404 | -1.993 | 0.038 |
| H16 | -1.384 | -1.138 | -1.956 | 0.011 | -0.090 | -0.069 | 0.590 | 0.244 | 1.282 | 0.052 |
| H17 | -0.097 | -2.016 | -1.223 | -0.049 | -0.040 | -0.014 | 0.972 | -0.518 | 0.188 | 0.015 |
| H18 | 1.808 | 2.222 | -0.703 | -0.047 | 0.028 | -0.042 | 0.251 | 0.087 | -0.067 | 0.003 |
| H19 | 0.101 | 2.596 | -0.376 | -0.050 | -0.023 | 0.057 | 0.206 | 0.029 | -0.194 | 0.011 |

Sum of the work: 1.143 eV. Energy above the relaxed shape: 1.181 eV